# Dissociation curves (computed, gas phase, molecules kept rigid in the shapes that they have in contact, zero with the same shapes far apart, ±0.4 kJ/mol)

## O[C@@H](S)CBr and O=c1cccc[nH]1, H···O

| distance (Å) | interaction energy (kJ/mol) |
| --- | --- |
| 1.32 | -22 |
| 1.52 | -57 |
| 1.72 | -65 |
| 1.92 | -61 |
| 2.12 | -53 |
| 2.42 | -40 |
| 2.72 | -29 |
| 3.22 | -18 |
| 3.72 | -11 |
| 4.72 | -5 |
| 5.72 | -2 |
| 7.72 | -1 |

## N[C@@H]1N[C@@H]1S and C, S···C

| distance (Å) | interaction energy (kJ/mol) |
| --- | --- |
| 3.78 | -5 |
| 3.98 | -7 |
| 4.18 | -8 |
| 4.38 | -8 |
| 4.58 | -7 |
| 4.88 | -5 |
| 5.18 | -4 |
| 5.68 | -2 |
| 6.18 | -1 |
| 7.18 | 0 |
| 8.18 | 0 |
| 10.18 | 0 |

## CC(=S)CO and CC(=O)O, H···O

| distance (Å) | interaction energy (kJ/mol) |
| --- | --- |
| 1.55 | -19 |
| 1.75 | -36 |
| 1.95 | -40 |
| 2.15 | -38 |
| 2.35 | -34 |
| 2.65 | -27 |
| 2.95 | -21 |
| 3.45 | -14 |
| 3.95 | -9 |
| 4.95 | -4 |
| 5.95 | -2 |
| 7.95 | -1 |

## CS and c1ccoc1, S···C

| distance (Å) | interaction energy (kJ/mol) |
| --- | --- |
| 3.14 | -5 |
| 3.34 | -11 |
| 3.54 | -12 |
| 3.74 | -12 |
| 3.94 | -10 |
| 4.24 | -8 |
| 4.54 | -6 |
| 5.04 | -3 |
| 5.54 | -2 |
| 6.54 | -1 |
| 7.54 | 0 |
| 9.54 | 0 |